**Reaction energies, calculated (isolated molecules, 298.15 K, ±0.6 kcal/mol)**

reaction: reaction enthalpy (kcal/mol)
CCc1ccc(Br)s1 + ClCl → CC(Cl)c1ccc(Br)s1 + Cl: -29.4
CCc1ccc(Br)s1 + ClCl → ClCCc1ccc(Br)s1 + Cl: -28.2
CCc1ccc(Br)s1 + Cl → CCc1ccc(Cl)s1 + Br: 1.7
CCc1ccc(Br)s1 + C → CC + Cc1ccc(Br)s1: 2.7
CCc1ccc(Br)s1 + O[N+](=O)[O-] → CCc1sc(Br)cc1[N+](=O)[O-] + O: -28.6
CCc1ccc(Br)s1 + ClCl → CCc1cc(Cl)c(Br)s1 + Cl: -27.3
CCc1ccc(Br)s1 + O[N+](=O)[O-] → CCc1cc([N+](=O)[O-])c(Br)s1 + O: -25.4
CCc1ccc(Br)s1 + ClCl → CCc1sc(Br)cc1Cl + Cl: -28.3
ClCC1C=CC1 + C → CC1C=CC1 + CCl: 5.1
ClCC1C=CC1 + Cl → ClCC1CC(Cl)C1: -20.3
ClCC1C=CC1 → C=C1C=CC1 + Cl: 13.3
ClCC1C=CC1 + O → OC1CCC1CCl: -16.4
ClCC1C=CC1 + Br → ClCC1CCC1Br: -22.6
ClCC1C=CC1 + O → OCC1C=CC1 + Cl: 6.3
ClCC1C=CC1 + ClCl → ClCC1(Cl)C=CC1 + Cl: -30.9
ClCC1C=CC1 + [H][H] → ClCC1CCC1: -32.6
FCCc1ccncc1 + C → CCc1ccncc1 + CF: 5.5
FCCc1ccncc1 + O[N+](=O)[O-] → O=[N+]([O-])c1cnccc1CCF + O: -27.1
FCCc1ccncc1 + O[N+](=O)[O-] → O=[N+]([O-])c1cc(CCF)ccn1 + O: -28.9
FCCc1ccncc1 + ClCl → FCC(Cl)c1ccncc1 + Cl: -27.5
FCCc1ccncc1 + ClCl → FC(Cl)Cc1ccncc1 + Cl: -30.9
FCCc1ccncc1 + ClCl → FCCc1ccnc(Cl)c1 + Cl: -30.8
FCCc1ccncc1 + ClCl → FCCc1ccncc1Cl + Cl: -29.3
FCCc1ccncc1 + C → CCF + Cc1ccncc1: 1.6